**Computed enthalpies of homolysis (isolated molecules, 298.15 K, ±2 kJ/mol)**

Nc1ccc2ccc(Cl)cc2n1

{"bond": "C-N", "radicals_formed": "amino radical ([NH2]) + Clc1ccc2cc[c]nc2c1", "enthalpy_of_homolysis_kj_per_mol": 442}
{"bond": "C-Cl", "radicals_formed": "Nc1ccc2cc[c]cc2n1 + chlorine atom ([Cl])", "enthalpy_of_homolysis_kj_per_mol": 406}
{"bond": "N-H", "radicals_formed": "[NH]c1ccc2ccc(Cl)cc2n1 + hydrogen atom ([H])", "enthalpy_of_homolysis_kj_per_mol": 404}
{"bond": "C-H", "radicals_formed": "Nc1[c]cc2ccc(Cl)cc2n1 + hydrogen atom ([H])", "enthalpy_of_homolysis_kj_per_mol": 472}
{"bond": "C-H", "radicals_formed": "Nc1c[c]c2ccc(Cl)cc2n1 + hydrogen atom ([H])", "enthalpy_of_homolysis_kj_per_mol": 472}
{"bond": "C-H", "radicals_formed": "Nc1ccc2[c]cc(Cl)cc2n1 + hydrogen atom ([H])", "enthalpy_of_homolysis_kj_per_mol": 472}
{"bond": "C-H", "radicals_formed": "Nc1ccc2c[c]c(Cl)cc2n1 + hydrogen atom ([H])", "enthalpy_of_homolysis_kj_per_mol": 481}
{"bond": "C-H", "radicals_formed": "Nc1ccc2ccc(Cl)[c]c2n1 + hydrogen atom ([H])", "enthalpy_of_homolysis_kj_per_mol": 487}

Nc1ccc2ccc(Cl)nc2c1

{"bond": "C-N", "radicals_formed": "amino radical ([NH2]) + Clc1ccc2cc[c]cc2n1", "enthalpy_of_homolysis_kj_per_mol": 441}
{"bond": "C-Cl", "radicals_formed": "Nc1ccc2cc[c]nc2c1 + chlorine atom ([Cl])", "enthalpy_of_homolysis_kj_per_mol": 387}
{"bond": "N-H", "radicals_formed": "[NH]c1ccc2ccc(Cl)nc2c1 + hydrogen atom ([H])", "enthalpy_of_homolysis_kj_per_mol": 384}
{"bond": "C-H", "radicals_formed": "Nc1[c]cc2ccc(Cl)nc2c1 + hydrogen atom ([H])", "enthalpy_of_homolysis_kj_per_mol": 475}
{"bond": "C-H", "radicals_formed": "Nc1c[c]c2ccc(Cl)nc2c1 + hydrogen atom ([H])", "enthalpy_of_homolysis_kj_per_mol": 473}
{"bond": "C-H", "radicals_formed": "Nc1ccc2[c]cc(Cl)nc2c1 + hydrogen atom ([H])", "enthalpy_of_homolysis_kj_per_mol": 471}
{"bond": "C-H", "radicals_formed": "Nc1ccc2c[c]c(Cl)nc2c1 + hydrogen atom ([H])", "enthalpy_of_homolysis_kj_per_mol": 480}
{"bond": "C-H", "radicals_formed": "Nc1[c]c2nc(Cl)ccc2cc1 + hydrogen atom ([H])", "enthalpy_of_homolysis_kj_per_mol": 485}

Nc1ccc2ccc(F)nc2c1

{"bond": "C-N", "radicals_formed": "amino radical ([NH2]) + Fc1ccc2cc[c]cc2n1", "enthalpy_of_homolysis_kj_per_mol": 441}
{"bond": "C-F", "radicals_formed": "Nc1ccc2cc[c]nc2c1 + fluorine atom ([F])", "enthalpy_of_homolysis_kj_per_mol": 528}
{"bond": "N-H", "radicals_formed": "[NH]c1ccc2ccc(F)nc2c1 + hydrogen atom ([H])", "enthalpy_of_homolysis_kj_per_mol": 384}
{"bond": "C-H", "radicals_formed": "Nc1[c]cc2ccc(F)nc2c1 + hydrogen atom ([H])", "enthalpy_of_homolysis_kj_per_mol": 475}
{"bond": "C-H", "radicals_formed": "Nc1c[c]c2ccc(F)nc2c1 + hydrogen atom ([H])", "enthalpy_of_homolysis_kj_per_mol": 473}
{"bond": "C-H", "radicals_formed": "Nc1ccc2[c]cc(F)nc2c1 + hydrogen atom ([H])", "enthalpy_of_homolysis_kj_per_mol": 473}
{"bond": "C-H", "radicals_formed": "Nc1ccc2c[c]c(F)nc2c1 + hydrogen atom ([H])", "enthalpy_of_homolysis_kj_per_mol": 482}
{"bond": "C-H", "radicals_formed": "Nc1[c]c2nc(F)ccc2cc1 + hydrogen atom ([H])", "enthalpy_of_homolysis_kj_per_mol": 485}

Nc1ccc2ccc(N)nc2c1

{"bond": "C-N", "radicals_formed": "amino radical ([NH2]) + Nc1ccc2cc[c]cc2n1", "enthalpy_of_homolysis_kj_per_mol": 438}
{"bond": "C-N", "radicals_formed": "Nc1ccc2cc[c]nc2c1 + amino radical ([NH2])", "enthalpy_of_homolysis_kj_per_mol": 438}
{"bond": "N-H", "radicals_formed": "[NH]c1ccc2ccc(N)nc2c1 + hydrogen atom ([H])", "enthalpy_of_homolysis_kj_per_mol": 380}
{"bond": "C-H", "radicals_formed": "Nc1[c]cc2ccc(N)nc2c1 + hydrogen atom ([H])", "enthalpy_of_homolysis_kj_per_mol": 475}
{"bond": "C-H", "radicals_formed": "Nc1c[c]c2ccc(N)nc2c1 + hydrogen atom ([H])", "enthalpy_of_homolysis_kj_per_mol": 471}
{"bond": "C-H", "radicals_formed": "Nc1ccc2[c]cc(N)nc2c1 + hydrogen atom ([H])", "enthalpy_of_homolysis_kj_per_mol": 470}
{"bond": "C-H", "radicals_formed": "Nc1ccc2c[c]c(N)nc2c1 + hydrogen atom ([H])", "enthalpy_of_homolysis_kj_per_mol": 473}
{"bond": "N-H", "radicals_formed": "[NH]c1ccc2ccc(N)cc2n1 + hydrogen atom ([H])", "enthalpy_of_homolysis_kj_per_mol": 399}
{"bond": "C-H", "radicals_formed": "Nc1[c]c2nc(N)ccc2cc1 + hydrogen atom ([H])", "enthalpy_of_homolysis_kj_per_mol": 483}